Calculated conformers (gas phase, atoms numbered as in the SMILES, hydrogens last, machine-learned potential, ±0.1 kcal/mol):

**C[S@](=O)/C=N\CC(N)=O**

conformer	shape	relative energy (kcal/mol)
1	C1-S2-C4-N5 -87°; C4-N5-C6-C7 -150°; N5-C6-C7-N8 -10°; C6-C7-N8-H16 180°	0.00
2	C1-S2-C4-N5 -125°; C4-N5-C6-C7 75°; N5-C6-C7-N8 138°; C6-C7-N8-H16 179°	0.05
3	C1-S2-C4-N5 -81°; C4-N5-C6-C7 110°; N5-C6-C7-N8 30°; C6-C7-N8-H16 -6°	0.12
4	C1-S2-C4-N5 165°; C4-N5-C6-C7 -111°; N5-C6-C7-N8 72°; C6-C7-N8-H16 177°; hydrogen bond N8-H···O3 1.93 Å	0.48
5	C1-S2-C4-N5 158°; C4-N5-C6-C7 162°; N5-C6-C7-N8 11°; C6-C7-N8-H16 -3°	1.39

**CCOc1ccc(B(O)O)c([C@H](NN)C2CC2)c1N**

conformer	shape	relative energy (kcal/mol)
1	C1-C2-O3-C4 -76°; C2-O3-C4-C5 -8°; C6-C7-B8-O9 -136°; C7-B8-O9-H27 0°; C7-B8-O10-H28 -174°	0.00
2	C1-C2-O3-C4 75°; C2-O3-C4-C5 -101°; C6-C7-B8-O9 -143°; C7-B8-O9-H27 177°; C7-B8-O10-H28 -174°	5.68
3	C1-C2-O3-C4 -77°; C2-O3-C4-C5 -5°; C6-C7-B8-O9 -147°; C7-B8-O9-H27 179°; C7-B8-O10-H28 -174°	8.52
4	C1-C2-O3-C4 -175°; C2-O3-C4-C5 -93°; C6-C7-B8-O9 -19°; C7-B8-O9-H27 176°; C7-B8-O10-H28 -178°	10.69

**C[Si](C)(C)CSSCS**

conformer	shape	relative energy (kcal/mol)
1	C1-Si2-C5-S6 -54°; Si2-C5-S6-S7 -164°; C5-S6-S7-C8 96°; S6-S7-C8-S9 -58°; S7-C8-S9-H23 70°	0.00
2	C1-Si2-C5-S6 -63°; Si2-C5-S6-S7 180°; C5-S6-S7-C8 -81°; S6-S7-C8-S9 -63°; S7-C8-S9-H23 59°	0.40
3	C1-Si2-C5-S6 -56°; Si2-C5-S6-S7 -176°; C5-S6-S7-C8 82°; S6-S7-C8-S9 64°; S7-C8-S9-H23 -58°	0.42
4	C1-Si2-C5-S6 -178°; Si2-C5-S6-S7 178°; C5-S6-S7-C8 84°; S6-S7-C8-S9 176°; S7-C8-S9-H23 -67°	0.65
5	C1-Si2-C5-S6 -61°; Si2-C5-S6-S7 178°; C5-S6-S7-C8 84°; S6-S7-C8-S9 -178°; S7-C8-S9-H23 66°	0.77

**CC(C)(CCl)NS(=O)(=O)COc1cncc2[nH]c3c(c12)CCO3**

conformer	shape	relative energy (kcal/mol)
1	C1-C2-C4-Cl5 61°; C1-C2-N6-S7 69°; C2-N6-S7-O8 -25°; N6-S7-C10-O11 62°; S7-C10-O11-C12 -87°	0.00
2	C1-C2-C4-Cl5 179°; C1-C2-N6-S7 63°; C2-N6-S7-O8 2°; N6-S7-C10-O11 76°; S7-C10-O11-C12 -73°	0.69
3	C1-C2-C4-Cl5 -179°; C1-C2-N6-S7 53°; C2-N6-S7-O8 18°; N6-S7-C10-O11 -53°; S7-C10-O11-C12 -155°	2.52
4	C1-C2-C4-Cl5 -61°; C1-C2-N6-S7 -144°; C2-N6-S7-O8 -176°; N6-S7-C10-O11 -43°; S7-C10-O11-C12 -99°	3.02
5	C1-C2-C4-Cl5 62°; C1-C2-N6-S7 176°; C2-N6-S7-O8 146°; N6-S7-C10-O11 178°; S7-C10-O11-C12 -171°	3.55

**CS(=O)(=O)c1ccc(S(C)(=O)=O)s1**

conformer	shape	relative energy (kcal/mol)
1	C1-S2-C5-C6 -93°; C7-C8-S9-C10 -91°	0.00
2	C1-S2-C5-C6 -94°; C7-C8-S9-C10 94°	0.70
3	C1-S2-C5-C6 0°; C7-C8-S9-C10 0°	8.59

**C#CCC[C@H](Cl)c1ccc(Cl)cc1**

conformer	shape	relative energy (kcal/mol)
1	C2-C3-C4-C5 59°; C3-C4-C5-Cl6 -178°; C4-C5-C7-C8 67°	0.00
2	C2-C3-C4-C5 -60°; C3-C4-C5-Cl6 -63°; C4-C5-C7-C8 -111°	0.26
3	C2-C3-C4-C5 -178°; C3-C4-C5-Cl6 -63°; C4-C5-C7-C8 66°	1.19
4	C2-C3-C4-C5 179°; C3-C4-C5-Cl6 -176°; C4-C5-C7-C8 -119°	1.27
5	C2-C3-C4-C5 -76°; C3-C4-C5-Cl6 -172°; C4-C5-C7-C8 -113°	2.09